Distorted molecules, computed positions (Å) and forces (kcal/mol/Å, ±0.2). Atoms in the order of the SMILES, hydrogens last

C[Si](C)(C)[C@@H]1N[C@H]1C(N)=O

Energy above the relaxed shape: 21.3 kcal/mol

{"atoms": ["C", "Si", "C", "C", "C", "N", "C", "C", "N", "O", "H", "H", "H", "H", "H", "H", "H", "H", "H", "H", "H", "H", "H", "H"],
 "positions": [[1.868, -0.682, 1.525], [0.184, -0.958, 0.779], [-1.035, -1.491, 2.087], [0.27, -2.245, -0.575], [-0.403, 0.652, 0.029], [-1.381, 0.879, -0.987], [-0.033, 1.021, -1.371], [0.258, 2.45, -1.709], [-0.775, 3.298, -1.486], [1.355, 2.794, -2.109], [2.579, -0.34, 0.773], [1.829, 0.069, 2.315], [2.257, -1.603, 1.963], [-0.72, -2.422, 2.56], [-1.124, -0.736, 2.869], [-2.026, -1.649, 1.663], [-0.691, -2.4, -1.068], [0.568, -3.204, -0.148], [1.006, -1.986, -1.337], [-0.517, 1.502, 0.697], [-1.626, -0.249, -1.373], [0.556, 0.32, -1.946], [-0.667, 4.259, -1.754], [-1.688, 2.905, -1.334]],
 "forces": [[-0.3, 1.5, -0.2], [-4.1, -2.2, -1.0], [0.7, 0.0, 0.4], [0.6, 0.6, 0.2], [20.6, 21.9, 34.2], [-80.6, -158.3, -61.3], [36.1, 37.3, -1.6], [16.8, 0.1, 3.0], [-0.1, 4.0, -1.6], [0.8, 3.2, -2.6], [0.1, 0.1, 0.0], [0.0, -0.1, -0.4], [-0.6, 0.0, -0.3], [-0.1, -0.2, 0.1], [0.1, 0.1, 0.1], [-0.5, -0.1, -0.4], [-0.5, -0.1, -0.3], [-0.3, 0.1, 0.0], [-0.1, -0.1, 0.0], [15.5, -0.2, 7.6], [2.8, 95.1, 27.0], [-8.7, -3.1, -3.3], [1.2, -0.7, -0.1], [0.5, 1.2, 0.2]]}

CC#CC=C=CCl

Energy above the relaxed shape: 25.9 kcal/mol

{"atoms": ["C", "C", "C", "C", "C", "C", "Cl", "H", "H", "H", "H", "H"],
 "positions": [[-0.739, -2.735, -0.74], [-0.766, -1.279, -0.607], [-0.694, -0.073, -0.312], [-0.59, 1.317, -0.008], [0.528, 1.921, 0.601], [1.417, 2.462, 1.184], [2.844, 3.174, 0.285], [-1.612, -3.079, -1.534], [-0.99, -3.182, 0.23], [0.176, -3.101, -1.159], [-1.31, 1.939, -0.444], [1.511, 2.677, 2.247]],
 "forces": [[-73.3, -9.1, -41.7], [10.8, 62.4, 21.2], [3.3, -59.3, -10.2], [90.6, 12.0, 31.4], [-226.3, -135.7, -133.8], [168.2, 106.9, 93.7], [-16.4, -10.9, 11.5], [48.0, 18.7, 46.8], [6.0, -1.7, -8.5], [12.7, -3.0, 1.6], [-23.1, 22.3, -4.6], [-0.7, -2.6, -7.5]]}